Calculated conformers (gas phase, atoms numbered as in the SMILES, hydrogens last, ±0.1 kcal/mol)

**C[Si](C)(C)n1nnnc1N[C@@H]1CC[C@@H](CC(F)(F)F)[C@H]1N**

conformer	shape	relative energy (kcal/mol)
1	C1-Si2-N5-N6 -106°; N8-C9-N10-C11 -10°; C9-N10-C11-C12 -169°; C13-C14-C15-C16 -70°; C14-C15-C16-F17 -175°	0.00
2	C1-Si2-N5-N6 20°; N8-C9-N10-C11 -5°; C9-N10-C11-C12 -169°; C13-C14-C15-C16 -68°; C14-C15-C16-F17 66°	1.34
3	C1-Si2-N5-N6 27°; N8-C9-N10-C11 -7°; C9-N10-C11-C12 68°; C13-C14-C15-C16 -167°; C14-C15-C16-F17 180°	2.49
4	C1-Si2-N5-N6 136°; N8-C9-N10-C11 -9°; C9-N10-C11-C12 -73°; C13-C14-C15-C16 -90°; C14-C15-C16-F17 -62°	2.59
5	C1-Si2-N5-N6 -5°; N8-C9-N10-C11 14°; C9-N10-C11-C12 -74°; C13-C14-C15-C16 -177°; C14-C15-C16-F17 -86°	3.01

**C[Si](C)(C)n1nnnc1N[C@@H]1CC[C@H](CC(F)(F)F)[C@@H]1N**

conformer	shape	relative energy (kcal/mol)
1	C1-Si2-N5-N6 -112°; N8-C9-N10-C11 -14°; C9-N10-C11-C12 -62°; C13-C14-C15-C16 176°; C14-C15-C16-F17 66°	0.00
2	C1-Si2-N5-N6 52°; N8-C9-N10-C11 -14°; C9-N10-C11-C12 -157°; C13-C14-C15-C16 177°; C14-C15-C16-F17 67°	0.94
3	C1-Si2-N5-N6 -1°; N8-C9-N10-C11 18°; C9-N10-C11-C12 -161°; C13-C14-C15-C16 175°; C14-C15-C16-F17 -175°	0.94
4	C1-Si2-N5-N6 -169°; N8-C9-N10-C11 11°; C9-N10-C11-C12 -177°; C13-C14-C15-C16 71°; C14-C15-C16-F17 177°	1.32
5	C1-Si2-N5-N6 5°; N8-C9-N10-C11 -14°; C9-N10-C11-C12 -163°; C13-C14-C15-C16 70°; C14-C15-C16-F17 -64°	1.60